Molecules relaxed and distorted: computed positions (Å); atoms in the order of the SMILES, hydrogens last

CC(=O)C[C@H]1C(=O)OC[C@@H]1C(C)(C)C:

Relaxed:
atom x y z
C1 3.61 1.48 1.49
C2 2.15 1.13 1.34
O3 1.27 1.92 1.62
C4 1.83 -0.26 0.86
C5 0.34 -0.56 0.83
C6 -0.27 -0.42 2.22
O7 0.15 -0.90 3.23
O8 -1.39 0.32 2.16
C9 -1.53 0.96 0.89
C10 -0.53 0.30 -0.09
C11 -1.19 -0.47 -1.25
C12 -2.13 -1.57 -0.76
C13 -1.99 0.53 -2.11
C14 -0.10 -1.08 -2.12
H15 4.18 1.15 0.62
H16 4.01 0.94 2.35
H17 3.73 2.54 1.64
H18 2.27 -0.39 -0.14
H19 2.34 -0.97 1.52
H20 0.23 -1.62 0.59
H21 -2.57 0.84 0.59
H22 -1.31 2.01 1.03
H23 0.08 1.09 -0.53
H24 -1.60 -2.33 -0.18
H25 -2.60 -2.06 -1.61
H26 -2.93 -1.17 -0.13
H27 -2.43 0.02 -2.96
H28 -1.33 1.32 -2.48
H29 -2.80 0.99 -1.54
H30 0.58 -0.31 -2.49
H31 -0.54 -1.58 -2.99
H32 0.48 -1.83 -1.58

0.36 eV higher:
atom x y z
C1 3.61 1.48 1.49
C2 2.15 1.13 1.34
O3 1.27 1.92 1.62
C4 1.83 -0.26 0.86
C5 0.34 -0.56 0.83
C6 -0.27 -0.42 2.22
O7 0.15 -0.90 3.23
O8 -1.39 0.32 2.16
C9 -1.53 0.96 0.89
C10 -0.53 0.30 -0.09
C11 -1.19 -0.47 -1.25
C12 -2.13 -1.57 -0.76
C13 -1.99 0.53 -2.11
C14 -0.10 -1.08 -2.12
H15 4.18 1.15 0.62
H16 4.01 0.94 2.35
H17 3.73 2.54 1.64
H18 2.27 -0.39 -0.14
H19 2.34 -0.97 1.52
H20 0.23 -1.62 0.59
H21 -2.57 0.84 0.59
H22 -1.31 2.01 1.03
H23 0.08 1.09 -0.53
H24 -1.60 -2.33 -0.18
H25 -2.60 -2.06 -1.61
H26 -2.93 -1.17 -0.13
H27 -2.43 0.02 -2.96
H28 -1.33 1.32 -2.48
H29 -2.80 0.99 -1.54
H30 0.50 -0.40 -2.45
H31 -0.54 -1.58 -2.99
H32 0.48 -1.83 -1.58

O=[N+]([O-])c1ccc([C@@H]2CC[C@@H](CO)CC2)cc1:

Relaxed:
atom x y z
O1 4.26 3.85 -2.50
N2 4.30 3.48 -1.34
O3 5.17 3.79 -0.54
C4 3.24 2.58 -0.87
C5 3.27 2.14 0.44
C6 2.25 1.29 0.87
C7 1.23 0.89 0.01
C8 0.14 -0.03 0.49
C9 0.12 -1.35 -0.29
C10 -0.96 -2.28 0.24
C11 -2.34 -1.63 0.19
C12 -3.41 -2.54 0.73
O13 -3.46 -3.71 -0.07
C14 -2.33 -0.31 0.95
C15 -1.24 0.63 0.43
C16 1.24 1.36 -1.31
C17 2.24 2.21 -1.76
H18 4.06 2.45 1.09
H19 2.26 0.93 1.89
H20 0.35 -0.27 1.54
H21 -0.06 -1.14 -1.34
H22 1.10 -1.83 -0.22
H23 -0.74 -2.55 1.27
H24 -0.98 -3.21 -0.34
H25 -2.59 -1.42 -0.86
H26 -3.18 -2.80 1.77
H27 -4.38 -2.03 0.72
H28 -4.13 -4.30 0.29
H29 -2.15 -0.51 2.01
H30 -3.30 0.18 0.88
H31 -1.23 1.56 1.00
H32 -1.46 0.90 -0.61
H33 0.45 1.07 -1.99
H34 2.26 2.58 -2.77

10.70 eV higher:
atom x y z
O1 4.36 3.70 -2.48
N2 4.43 3.40 -1.30
O3 5.23 3.66 -0.58
C4 3.26 2.60 -0.87
C5 3.20 2.31 0.46
C6 2.26 1.30 0.89
C7 1.07 0.75 0.07
C8 0.14 -0.05 0.27
C9 0.25 -1.52 -0.28
C10 -0.90 -2.40 0.24
C11 -2.38 -1.62 0.12
C12 -3.46 -2.63 0.52
O13 -3.57 -3.72 -0.17
C14 -2.34 -0.37 0.95
C15 -1.28 0.51 0.61
C16 1.37 1.41 -1.19
C17 2.17 2.20 -1.70
H18 4.15 2.40 1.07
H19 2.44 0.85 1.84
H20 0.25 -0.38 1.52
H21 -0.13 -1.13 -1.45
H22 1.17 -1.76 -0.37
H23 -0.65 -2.52 1.29
H24 -1.04 -3.25 -0.32
H25 -2.34 -1.47 -0.86
H26 -3.16 -2.68 1.90
H27 -4.44 -2.00 0.83
H28 -4.09 -4.54 0.38
H29 -2.26 -0.45 2.15
H30 -3.32 0.11 0.86
H31 -1.23 1.53 1.00
H32 -1.40 0.73 -0.50
H33 0.41 1.07 -1.97
H34 2.27 2.57 -2.68

O=CC(=O)/C=C\[C@H](O)C1CCC1:

2.64 eV higher:
atom x y z
O1 -1.26 2.17 4.56
C2 -0.96 1.02 4.36
C3 -0.48 0.50 3.01
O4 -0.13 -0.67 2.97
C5 -0.42 1.14 1.82
C6 -0.31 1.09 0.61
C7 -0.14 -0.32 0.08
O8 1.12 -0.84 0.45
C9 -0.24 -0.33 -1.42
C10 0.89 0.33 -2.25
C11 0.74 -0.81 -3.27
C12 0.03 -1.65 -2.18
H13 -0.99 0.24 5.14
H14 -0.61 2.48 2.16
H15 -0.32 1.88 -0.13
H16 -0.93 -0.94 0.50
H17 1.06 -1.03 1.40
H18 -1.21 0.08 -1.71
H19 1.83 0.26 -1.71
H20 0.74 1.35 -2.60
H21 0.05 -0.54 -4.07
H22 1.65 -1.22 -3.71
H23 -0.82 -2.25 -2.47
H24 0.75 -2.25 -1.62

Relaxed:
atom x y z
O1 -1.26 2.17 4.56
C2 -0.96 1.02 4.36
C3 -0.48 0.50 3.01
O4 -0.13 -0.67 2.97
C5 -0.46 1.45 1.90
C6 -0.31 1.09 0.61
C7 -0.14 -0.32 0.08
O8 1.12 -0.84 0.45
C9 -0.24 -0.33 -1.42
C10 0.89 0.33 -2.25
C11 0.74 -0.81 -3.27
C12 0.03 -1.65 -2.18
H13 -0.99 0.24 5.14
H14 -0.61 2.48 2.16
H15 -0.32 1.88 -0.13
H16 -0.93 -0.94 0.50
H17 1.06 -1.03 1.40
H18 -1.21 0.08 -1.71
H19 1.83 0.26 -1.71
H20 0.74 1.35 -2.60
H21 0.05 -0.54 -4.07
H22 1.65 -1.22 -3.71
H23 -0.82 -2.25 -2.47
H24 0.75 -2.25 -1.62

C[S@](=O)CC(=S)OCBr:

1.79 eV higher:
atom x y z
C1 -1.99 0.49 0.58
S2 -1.67 -0.66 -0.79
O3 -2.66 -1.66 -0.80
C4 -0.18 -1.40 -0.02
C5 0.94 -0.46 0.27
S6 1.32 -0.14 1.79
O7 1.45 -0.04 -0.91
C8 2.38 1.07 -0.63
Br9 1.54 2.80 -0.43
H10 -2.11 -0.15 1.64
H11 -3.06 0.91 0.33
H12 -1.18 1.11 0.68
H13 -0.53 -2.04 0.86
H14 0.14 -2.21 -0.83
H15 2.85 1.14 -1.79
H16 3.05 1.01 0.18

Relaxed:
atom x y z
C1 -2.01 0.47 0.60
S2 -1.66 -0.61 -0.80
O3 -2.71 -1.65 -0.80
C4 -0.20 -1.45 -0.07
C5 0.89 -0.50 0.30
S6 1.38 -0.16 1.81
O7 1.37 0.06 -0.84
C8 2.33 1.08 -0.73
Br9 1.48 2.80 -0.39
H10 -2.08 -0.13 1.51
H11 -2.97 0.93 0.37
H12 -1.23 1.23 0.68
H13 -0.56 -1.99 0.80
H14 0.13 -2.13 -0.85
H15 2.81 1.16 -1.69
H16 3.01 0.90 0.09

FC(F)(F)[C@@H]1C=C[C@H](S)C=C1:

Relaxed:
atom x y z
F1 -0.23 -2.33 2.04
C2 -0.70 -1.82 0.90
F3 0.06 -2.29 -0.09
F4 -1.93 -2.32 0.72
C5 -0.73 -0.30 0.94
C6 -1.33 0.24 -0.32
C7 -0.66 1.02 -1.17
C8 0.77 1.40 -0.98
S9 1.80 0.71 -2.33
C10 1.31 1.00 0.35
C11 0.65 0.22 1.21
H12 -1.38 -0.07 1.78
H13 -2.36 -0.02 -0.53
H14 -1.14 1.38 -2.07
H15 0.89 2.48 -1.12
H16 1.56 -0.57 -2.03
H17 2.31 1.34 0.58
H18 1.11 -0.06 2.14

0.28 eV higher:
atom x y z
F1 -0.17 -2.32 2.04
C2 -0.72 -1.86 0.86
F3 0.07 -2.31 -0.11
F4 -1.92 -2.33 0.70
C5 -0.72 -0.32 0.91
C6 -1.37 0.23 -0.32
C7 -0.64 1.00 -1.19
C8 0.75 1.40 -0.99
S9 1.79 0.72 -2.34
C10 1.33 1.01 0.37
C11 0.65 0.20 1.19
H12 -1.38 -0.06 1.78
H13 -2.42 0.02 -0.50
H14 -1.15 1.38 -2.07
H15 0.88 2.46 -1.12
H16 1.59 -0.58 -2.02
H17 2.31 1.32 0.60
H18 1.10 -0.05 2.14

COC[C@H](C=O)CN:

Relaxed:
atom x y z
C1 -2.00 2.04 0.34
O2 -1.11 1.05 -0.14
C3 -0.09 0.78 0.79
C4 0.83 -0.26 0.19
C5 1.46 0.31 -1.06
O6 1.54 -0.27 -2.12
C7 0.15 -1.60 -0.06
N8 1.16 -2.62 -0.35
H9 -2.48 1.71 1.27
H10 -2.77 2.18 -0.42
H11 -1.49 2.98 0.52
H12 0.47 1.70 1.01
H13 -0.51 0.42 1.73
H14 1.66 -0.42 0.90
H15 1.88 1.33 -0.95
H16 -0.38 -1.89 0.84
H17 -0.59 -1.47 -0.86
H18 0.72 -3.53 -0.37
H19 1.53 -2.46 -1.27

0.50 eV higher:
atom x y z
C1 -2.00 2.04 0.34
O2 -1.11 1.05 -0.14
C3 -0.09 0.78 0.79
C4 0.83 -0.26 0.19
C5 1.46 0.31 -1.06
O6 1.54 -0.27 -2.12
C7 0.15 -1.60 -0.06
N8 1.16 -2.62 -0.35
H9 -2.57 1.65 1.46
H10 -2.77 2.18 -0.42
H11 -1.49 2.98 0.52
H12 0.47 1.70 1.01
H13 -0.51 0.42 1.73
H14 1.66 -0.42 0.90
H15 1.88 1.33 -0.95
H16 -0.38 -1.89 0.84
H17 -0.59 -1.47 -0.86
H18 0.72 -3.53 -0.37
H19 1.53 -2.46 -1.27